# Bond dissociation enthalpies, calculated (isolated molecules, 298.15 K, some bonds left out, machine-learned potential, ±2 kJ/mol)

## CC(Br)=NO

| bond | radicals formed | bond dissociation enthalpy (kJ/mol) |
| --- | --- | --- |
| C-C | [CH3] (methyl radical) + ON=[C]Br | 423 |
| C-Br | C[C]=NO + [Br] (bromine atom) | 316 |
| N-O | CC(=[N])Br + [OH] (hydroxyl radical) | 254 |
| C-H | [CH2]C(Br)=NO + [H] (hydrogen atom) | 381 |
| O-H | CC(Br)=N[O] + [H] (hydrogen atom) | 363 |

## O=Cc1c[nH]c2cc(C3CC3)ccc12

| bond | radicals formed | bond dissociation enthalpy (kJ/mol) |
| --- | --- | --- |
| C-C | [CH]=O (formyl radical) + [c]1c[nH]c2cc(C3CC3)ccc12 | 456 |
| C-C | O=Cc1c[nH]c2c[c]ccc12 + [CH]1CC1 | 472 |
| C-H | O=[C]c1c[nH]c2cc(C3CC3)ccc12 + [H] (hydrogen atom) | 376 |
| C-H | O=Cc1[c][nH]c2cc(C3CC3)ccc12 + [H] (hydrogen atom) | 500 |
| N-H | O=CC1=C[N]c2cc(C3CC3)ccc21 + [H] (hydrogen atom) | 388 |
| C-H | O=Cc1c[nH]c2[c]c(C3CC3)ccc12 + [H] (hydrogen atom) | 475 |
| C-H | O=Cc1c[nH]c2cc([C]3CC3)ccc12 + [H] (hydrogen atom) | 406 |
| C-H | O=Cc1c[nH]c2cc(C3[CH]C3)ccc12 + [H] (hydrogen atom) | 453 |
| C-H | O=Cc1c[nH]c2cc(C3CC3)[c]cc12 + [H] (hydrogen atom) | 470 |
| C-H | O=Cc1c[nH]c2cc(C3CC3)c[c]c12 + [H] (hydrogen atom) | 478 |

## Cc1coc(Cc2ccccc2)n1

| bond | radicals formed | bond dissociation enthalpy (kJ/mol) |
| --- | --- | --- |
| C-C | [CH3] (methyl radical) + [c]1coc(Cc2ccccc2)n1 | 467 |
| C-C | Cc1co[c]n1 + [CH2]c1ccccc1 (benzyl radical) | 417 |
| C-C | [CH2]c1nc(C)co1 + [c]1ccccc1 (phenyl radical) | 377 |
| C-H | [CH2]c1coc(Cc2ccccc2)n1 + [H] (hydrogen atom) | 380 |
| C-H | Cc1[c]oc(Cc2ccccc2)n1 + [H] (hydrogen atom) | 507 |
| C-H | Cc1coc([CH]c2ccccc2)n1 + [H] (hydrogen atom) | 334 |
| C-H | Cc1coc(Cc2[c]cccc2)n1 + [H] (hydrogen atom) | 472 |
| C-H | Cc1coc(Cc2c[c]ccc2)n1 + [H] (hydrogen atom) | 471 |
| C-H | Cc1coc(Cc2cc[c]cc2)n1 + [H] (hydrogen atom) | 472 |

## C#Cc1c[nH]c([N+](=O)[O-])n1

| bond | radicals formed | bond dissociation enthalpy (kJ/mol) |
| --- | --- | --- |
| C-C | [C]#C + O=[N+]([O-])c1n[c]c[nH]1 | 602 |
| C-H | [C]#Cc1c[nH]c([N+](=O)[O-])n1 + [H] (hydrogen atom) | 550 |
| C-H | C#Cc1[c][nH]c([N+](=O)[O-])n1 + [H] (hydrogen atom) | 509 |
| N-H | C#CC1=C[N]C([N+](=O)[O-])=N1 + [H] (hydrogen atom) | 410 |
| C-N | C#Cc1c[nH][c]n1 + O=[N+][O-] | 305 |

## CN(C)c1ccnc(CO)n1

| bond | radicals formed | bond dissociation enthalpy (kJ/mol) |
| --- | --- | --- |
| C-N | [CH3] (methyl radical) + C[N]c1ccnc(CO)n1 | 333 |
| C-N | C[N]C + OCc1n[c]ccn1 | 419 |
| C-C | CN(C)c1ccn[c]n1 + [CH2]O | 418 |
| C-O | [CH2]c1nccc(N(C)C)n1 + [OH] (hydroxyl radical) | 366 |
| C-H | [CH2]N(C)c1ccnc(CO)n1 + [H] (hydrogen atom) | 383 |
| C-H | CN(C)c1[c]cnc(CO)n1 + [H] (hydrogen atom) | 473 |
| C-H | CN(C)c1c[c]nc(CO)n1 + [H] (hydrogen atom) | 451 |
| C-H | CN(C)c1ccnc([CH]O)n1 + [H] (hydrogen atom) | 340 |
| O-H | CN(C)c1ccnc(C[O])n1 + [H] (hydrogen atom) | 457 |

## COC(=O)C1CCSCC1

| bond | radicals formed | bond dissociation enthalpy (kJ/mol) |
| --- | --- | --- |
| C-O | [CH3] (methyl radical) + [O]C(=O)C1CCSCC1 | 365 |
| C-O | C[O] (methoxy radical) + O=[C]C1CCSCC1 | 419 |
| C-C | CO[C]=O + [CH]1CCSCC1 | 386 |
| C-H | COC(=O)[C]1CCSCC1 + [H] (hydrogen atom) | 380 |
| C-H | COC(=O)C1[CH]CSCC1 + [H] (hydrogen atom) | 415 |
| C-H | COC(=O)C1C[CH]SCC1 + [H] (hydrogen atom) | 391 |

## COC(=O)C1C=CC(Cl)C=C1

| bond | radicals formed | bond dissociation enthalpy (kJ/mol) |
| --- | --- | --- |
| C-O | [CH3] (methyl radical) + [O]C(=O)C1C=CC(Cl)C=C1 | 369 |
| C-O | C[O] (methoxy radical) + O=[C]C1C=CC(Cl)C=C1 | 418 |
| C-C | CO[C]=O + ClC1C=C[CH]C=C1 | 277 |
| C-Cl | COC(=O)C1C=C[CH]C=C1 + [Cl] (chlorine atom) | 255 |
| C-H | [CH2]OC(=O)C1C=CC(Cl)C=C1 + [H] (hydrogen atom) | 417 |
| C-H | COC(=O)[C]1C=CC(Cl)C=C1 + [H] (hydrogen atom) | 292 |
| C-H | COC(=O)C1[C]=CC(Cl)C=C1 + [H] (hydrogen atom) | 467 |
| C-H | COC(=O)C1C=[C]C(Cl)C=C1 + [H] (hydrogen atom) | 468 |
| C-H | COC(=O)C1C=C[C](Cl)C=C1 + [H] (hydrogen atom) | 317 |

## C#CCOc1cccc(C=O)c1

| bond | radicals formed | bond dissociation enthalpy (kJ/mol) |
| --- | --- | --- |
| C-C | [C]#C + [CH2]Oc1cccc(C=O)c1 | 503 |
| C-O | C#C[CH2] + [O]c1cccc(C=O)c1 | 227 |
| C-O | C#CC[O] + O=Cc1c[c]ccc1 | 430 |
| C-C | C#CCOc1c[c]ccc1 + [CH]=O (formyl radical) | 416 |
| C-H | [C]#CCOc1cccc(C=O)c1 + [H] (hydrogen atom) | 559 |
| C-H | C#C[CH]Oc1cccc(C=O)c1 + [H] (hydrogen atom) | 364 |
| C-H | C#CCOc1[c]ccc(C=O)c1 + [H] (hydrogen atom) | 475 |
| C-H | C#CCOc1c[c]cc(C=O)c1 + [H] (hydrogen atom) | 473 |
| C-H | C#CCOc1cc[c]c(C=O)c1 + [H] (hydrogen atom) | 479 |
| C-H | C#CCOc1cccc([C]=O)c1 + [H] (hydrogen atom) | 382 |
| C-H | C#CCOc1[c]c(C=O)ccc1 + [H] (hydrogen atom) | 477 |